Conformers, calculated (gas phase, atoms numbered as in the SMILES, hydrogens last, ±0.4 kJ/mol)

**CON1CCN(NC(C)=O)CC1**

conformer,shape,ΔE (kJ/mol)
1,C1-O2-N3-C4 122°; C5-N6-N7-C8 117°; N6-N7-C8-C9 2°; O2 on N3 equatorial; N7 on N6 equatorial,0.0
2,C1-O2-N3-C4 117°; C5-N6-N7-C8 -63°; N6-N7-C8-C9 -180°; O2 on N3 equatorial; N7 on N6 equatorial,2.3
3,C1-O2-N3-C4 -121°; C5-N6-N7-C8 120°; N6-N7-C8-C9 -1°; O2 on N3 axial; N7 on N6 equatorial,2.9
4,C1-O2-N3-C4 -122°; C5-N6-N7-C8 116°; N6-N7-C8-C9 2°; O2 on N3 equatorial; N7 on N6 axial,7.7
5,C1-O2-N3-C4 122°; C5-N6-N7-C8 83°; N6-N7-C8-C9 -173°; O2 on N3 equatorial; N7 on N6 equatorial,9.5

**CON1CCN(OC)CC1**

conformer,shape,ΔE (kJ/mol)
1,C1-O2-N3-C4 -122°; C5-N6-O7-C8 -122°; O2 on N3 equatorial; O7 on N6 equatorial,0.0
2,C1-O2-N3-C4 -122°; C5-N6-O7-C8 122°; O2 on N3 axial; O7 on N6 equatorial,3.1
3,C1-O2-N3-C4 -61°; C5-N6-O7-C8 126°; O2 on N3 equatorial; O7 on N6 equatorial,22.5
4,C1-O2-N3-C4 -60°; C5-N6-O7-C8 -124°; O2 on N3 equatorial; O7 on N6 axial,24.3

**CON1CCN([N+](=O)[O-])CC1**

conformer,shape,ΔE (kJ/mol)
1,C1-O2-N3-C4 -121°; C5-N6-N7-O8 -24°,0.0
2,C1-O2-N3-C4 131°; C5-N6-N7-O8 158°,2.2
3,C1-O2-N3-C4 -121°; C5-N6-N7-O8 157°,2.2
4,C1-O2-N3-C4 62°; C5-N6-N7-O8 159°,22.8

**CS(=O)(=O)N1CCN(C(F)(F)F)CC1**

conformer,shape,ΔE (kJ/mol)
1,C1-S2-N5-C6 70°; C7-N8-C9-F10 -56°; S2 on N5 equatorial; C9 on N8 equatorial,0.0
2,C1-S2-N5-C6 85°; C7-N8-C9-F10 56°; S2 on N5 equatorial; C9 on N8 equatorial,6.5
3,C1-S2-N5-C6 -74°; C7-N8-C9-F10 -58°,27.5
4,C1-S2-N5-C6 -75°; C7-N8-C9-F10 170°,28.5
5,C1-S2-N5-C6 82°; C7-N8-C9-F10 179°,30.6

**CS(=O)(=O)N1CCN(F)CC1**

conformer,shape,ΔE (kJ/mol)
1,C1-S2-N5-C6 70°; S2 on N5 equatorial; F9 on N8 equatorial,0.0
2,C1-S2-N5-C6 70°; S2 on N5 equatorial; F9 on N8 axial,0.8
3,C1-S2-N5-C6 -122°; S2 on N5 axial; F9 on N8 equatorial,4.2
4,C1-S2-N5-C6 90°; S2 on N5 axial; F9 on N8 axial,5.5
5,C1-S2-N5-C6 -86°; S2 on N5 equatorial; F9 on N8 equatorial,6.4

**CS(=O)(=O)N1CCN(N)CC1**

conformer,shape,ΔE (kJ/mol)
1,C1-S2-N5-C6 71°; C7-N8-N9-H19 -78°; S2 on N5 equatorial; N9 on N8 equatorial,0.0
2,C1-S2-N5-C6 127°; C7-N8-N9-H19 80°; S2 on N5 axial; N9 on N8 equatorial,5.9
3,C1-S2-N5-C6 -84°; C7-N8-N9-H19 83°; S2 on N5 equatorial; N9 on N8 equatorial,6.9
4,C1-S2-N5-C6 -70°; C7-N8-N9-H19 177°; S2 on N5 equatorial; N9 on N8 equatorial,10.7
5,C1-S2-N5-C6 70°; C7-N8-N9-H19 67°; S2 on N5 equatorial; N9 on N8 axial,17.7